## Geometry, computed (gas phase, Å, at the energy minimum)

23
C7H14OSi
H -0.81 1.16 1.09
H 1.20 1.65 -2.15
C -2.56 0.80 2.20
C 0.33 1.14 -1.74
H 2.89 0.61 0.21
C -0.62 -1.32 -0.13
H 2.65 -1.06 -2.37
H -0.76 -2.34 -0.48
O -2.68 2.00 2.81
H 1.13 -1.85 -2.78
H 2.09 -2.44 -1.43
H 1.53 0.78 1.31
H -3.36 0.13 2.48
C -1.59 0.45 1.34
C 2.01 0.11 0.60
H -0.33 0.87 -2.56
H -0.21 1.84 -1.11
Si 0.86 -0.39 -0.79
H -2.37 -1.53 1.03
H -1.95 2.57 2.54
H 2.34 -0.77 1.15
C -1.55 -0.87 0.73
C 1.76 -1.54 -1.95

Structure: C[Si](C)(C)/C=C\C=C\O